Geometry (calculated, isolated molecules, Å, at the energy minimum)

14
C5H7BrS
S 1.493 1.188 -0.517
H 1.325 -1.479 1.497
C 0.230 2.385 -0.974
C -0.860 -0.300 0.103
C -0.684 -1.710 0.567
H -0.391 1.991 -1.775
H 1.399 -2.101 -0.176
H 0.746 3.277 -1.318
H -1.739 0.291 -0.098
C 0.470 -0.093 0.007
H -0.383 2.631 -0.110
H -1.063 -2.503 -0.069
C 0.850 -1.468 0.519
Br -1.396 -2.110 2.345

Structure: CSC1=C[C@H](Br)C1

24
C9H11BO3
O 0.209 -1.966 -1.875
C -2.242 1.300 1.874
H 3.150 -1.465 1.845
C 0.241 0.193 -2.866
C -0.109 0.313 0.354
H -1.162 -1.560 0.408
H -3.038 -0.690 1.746
O 2.734 -0.768 1.332
H -0.299 -0.284 -3.677
H 1.198 0.569 -3.230
C -1.191 2.137 1.518
C -2.226 -0.031 1.472
H -3.066 1.681 2.460
C -1.167 -0.523 0.718
H 1.698 0.626 -0.706
C 1.057 -0.224 -0.466
H -0.318 1.047 -2.483
H -1.194 3.173 1.827
H 0.686 2.300 0.490
C 0.489 -0.786 -1.754
H 1.102 -2.797 -0.446
B 1.871 -1.276 0.411
O 1.708 -2.614 0.288
C -0.133 1.646 0.761

Structure: CC(=O)[C@H](B(O)O)c1ccccc1

15
C6H8O
H 0.956 0.422 -1.262
C -0.881 -2.977 -0.159
C -0.041 -0.695 0.202
O 0.336 3.778 -0.441
H -1.167 2.559 0.095
H 0.508 1.454 1.608
H 1.828 1.982 0.538
H -1.258 -3.028 0.853
C -0.081 2.754 0.039
H 0.111 -1.851 -1.627
C 0.794 1.644 0.571
H -0.409 -0.723 1.223
C 0.589 0.401 -0.241
C -0.259 -1.881 -0.608
H -1.026 -3.840 -0.790

Structure: C=C/C=C/CC=O

20
C7H10N2O
C -1.434 0.241 -0.345
C 0.012 -0.939 1.401
H 0.713 -2.937 0.985
H 0.826 -0.723 2.090
H -0.448 -2.346 -0.184
C -0.165 2.673 0.404
O -2.611 0.234 -0.038
H -1.662 -0.016 -2.348
H -0.011 0.000 -1.807
C -0.345 0.345 0.708
H -0.853 -1.279 1.974
C 1.500 -1.646 -0.463
H 3.180 -0.932 -1.809
N -0.987 0.156 -1.623
H 0.717 3.100 -0.071
C 0.411 -2.054 0.423
N 0.219 1.429 1.049
H -0.962 2.582 -0.337
C 2.382 -1.255 -1.188
H -0.483 3.368 1.179

Structure: C#CCC/C(=N/C)C(N)=O

20
C7H10N2O
H -1.837 -0.113 -1.298
N 1.240 -0.717 -0.542
H -2.785 0.368 0.896
N 1.711 1.600 -1.745
C 1.099 -1.990 0.152
O -0.524 2.002 -1.823
H -1.331 -1.362 -0.150
H 0.550 -1.880 1.087
C 0.423 1.300 -1.503
C -0.358 0.199 2.977
C -0.988 0.381 1.965
H 0.190 0.052 3.873
H 2.415 0.938 -1.468
H 1.933 2.438 -2.246
H 0.577 -2.712 -0.478
C -1.731 0.580 0.721
H -1.657 1.622 0.412
C -1.223 -0.314 -0.422
C 0.206 -0.012 -0.775
H 2.089 -2.380 0.367

Structure: C#CCC/C(=N\C)C(N)=O

47
C17H23N7
C -0.260 -0.207 -2.106
H -1.278 0.521 2.171
H 0.855 2.850 1.364
H 3.781 -1.595 0.453
H -0.188 -0.406 -4.271
H -4.884 1.218 -1.079
H -2.655 -2.700 -0.262
H -2.960 -1.142 1.564
N -0.502 -2.312 1.045
C -0.818 -1.659 -0.083
N -1.287 2.316 1.008
N 2.454 -0.314 -1.142
H -3.937 2.306 -2.090
C 0.115 -0.968 -0.861
C 3.416 -0.799 2.314
C 1.455 -0.974 -0.435
C -3.080 -0.776 0.546
H 2.110 0.327 -1.837
C -2.873 1.566 -0.422
C 1.700 1.080 2.091
N 3.129 -1.746 1.211
C 3.694 1.655 1.382
H 1.093 -1.282 -3.425
C 0.780 -2.331 1.411
H 0.268 0.750 -2.119
C 0.043 -0.993 -3.382
H 2.898 -1.162 3.201
N -2.608 0.597 0.524
C -2.051 2.613 -0.100
C -3.891 1.398 -1.493
H 3.114 0.155 -0.537
H -1.978 3.565 -0.598
H -3.655 0.569 -2.162
H 4.483 -0.857 2.518
H 1.026 -2.888 2.307
C 1.799 -1.691 0.721
N 1.689 2.304 1.537
H -2.488 -1.402 -1.436
H 0.809 0.625 2.482
H -4.141 -0.787 0.301
H 4.743 1.713 1.137
C 2.993 0.604 2.013
H -1.312 0.065 -2.081
C -1.654 1.100 1.345
H -0.549 -1.908 -3.412
N 2.896 2.684 1.088
C -2.292 -1.682 -0.403

Structure: CCc1c(CCn2cncc2C)ncc(NCc2cn[nH]c2)c1N